Calculated bond dissociation enthalpy by substituent (gas phase, 298.15 K, ±0.5 kcal/mol)

{"substituent": "vinyl", "molecule": "C=CCOCO", "product": "[CH2]C=C + [O]CO", "bond_dissociation_enthalpy_kcal_per_mol": 69.6}
{"substituent": "cyano", "molecule": "N#CCOCO", "product": "[CH2]C#N + [O]CO", "bond_dissociation_enthalpy_kcal_per_mol": 74.2}
{"substituent": "formyl", "molecule": "O=CCOCO", "product": "[CH2]C=O + [O]CO", "bond_dissociation_enthalpy_kcal_per_mol": 76.4}
{"substituent": "amino", "molecule": "NCOCO", "product": "[CH2]N + [O]CO", "bond_dissociation_enthalpy_kcal_per_mol": 82.8}
{"substituent": "H", "molecule": "COCO", "product": "[CH3] + [O]CO", "bond_dissociation_enthalpy_kcal_per_mol": 82.8}
{"substituent": "methyl", "molecule": "CCOCO", "product": "[CH2]C + [O]CO", "bond_dissociation_enthalpy_kcal_per_mol": 84.8}
{"substituent": "ethyl", "molecule": "CCCOCO", "product": "[CH2]CC + [O]CO", "bond_dissociation_enthalpy_kcal_per_mol": 85.0}
{"substituent": "tert-butyl", "molecule": "CC(C)(C)COCO", "product": "[CH2]C(C)(C)C + [O]CO", "bond_dissociation_enthalpy_kcal_per_mol": 86.0}